Proton affinities (calculated, gas phase, 298.15 K, machine-learned potential, ±0.02 eV):

COc1cccc2ccc(C(C)C)cc12:

ion formed: atom; proton affinity (eV)
C[OH+]c1cccc2ccc(C(C)C)cc12: O; 8.297

CC(C)C(C#N)C(Cl)(c1ncno1)c1nnc(OC(F)(F)F)o1:

CC(C)C(C#N)C(Cl)(c1ncno1)c1[nH+]nc(OC(F)(F)F)o1: N; 8.947
CC(C)C(C#N)C(Cl)(c1nnc(OC(F)(F)F)o1)c1[nH+]cno1: N; 8.766
CC(C)C(C#N)C(Cl)(c1ncno1)c1n[nH+]c(OC(F)(F)F)o1: N; 8.643
CC(C)C(C#[NH+])C(Cl)(c1ncno1)c1nnc(OC(F)(F)F)o1: N; 8.369
CC(C)C(C#N)C(Cl)(c1nc[nH+]o1)c1nnc(OC(F)(F)F)o1: N; 8.282
CC(C)C(C#N)C(Cl)(c1ncno1)c1nnc([OH+]C(F)(F)F)o1: O; 6.207

C=CSC(C=C)C(C)=O:

C=CSC(C=C)C(C)=[OH+]: O; 8.795
C=C[SH+]C(C=C)C(C)=O: S; 8.718

c1coc(C2COOC2)c1:

c1coc(C2CO[OH+]C2)c1: O; 8.232

NC(=O)C(Br)CCC1CCC1:

NC(=[OH+])C(Br)CCC1CCC1: O; 8.986

C=CC(OCC=CS(C)=O)c1ccc(C)cc1:

C=CC(OCC=CS(C)=[OH+])c1ccc(C)cc1: O; 9.863